Acidities of COP(=O)(OC)Oc1ncccc1C(N)=O (computed, gas phase, 298.15 K, machine-learned potential, ±3 kJ/mol):

| ion formed | atom | deprotonation enthalpy (kJ/mol) |
| --- | --- | --- |
| COP(=O)(OC)Oc1ncccc1C([NH-])=O | N | 1463 |